Heart of single atoms of C, C20, computed:

Start (Å):
C (-0.13, 1.72, -0.01); C (0.78, 2.99, -0.09); C (2.08, 3.86, 0.06); C (3.66, 3.76, -0.07); C (4.90, 2.77, 0.03); C (5.35, 1.29, 0.01); C (4.76, -0.30, 0.01); C (3.89, -1.47, 0.02); C (2.50, -2.67, 0.04); C (1.40, -3.65, -0.00); C (0.37, -4.93, -0.03); C (-1.42, -3.73, -0.04); C (-2.58, -2.70, -0.03); C (-3.85, -1.47, -0.04); C (-4.73, -0.21, -0.03); C (-5.17, 1.27, -0.06); C (-4.85, 2.76, 0.00); C (-3.66, 3.83, 0.00); C (-2.03, 3.85, -0.03); C (-0.57, 3.14, -0.01)

Relaxed: C20
Energy released: 39.4 eV, ±2%

Star of single atoms of C and O, C14O7:

Start (Å):
O (0.04, 5.35, -0.06); C (-0.45, 3.81, -0.05); C (-0.89, 2.23, 0.07); C (-1.38, 1.01, 0.01); C (-1.95, -0.73, 0.03); O (-2.29, -1.85, 0.01); C (-2.75, -3.32, 0.09); C (-1.33, -2.99, -0.01); C (-0.24, -2.21, 0.06); O (1.06, -1.17, 0.05); C (2.30, -0.34, -0.09); O (3.49, 0.62, 0.06); O (4.67, 1.47, -0.02); C (2.14, 1.80, -0.00); C (0.81, 1.57, 0.09); C (-2.23, 1.65, -0.10); O (-3.85, 1.61, -0.02); C (-3.59, 0.58, -0.12); C (1.31, -2.97, -0.16); O (2.57, -3.87, 0.05); C (2.30, -1.97, -0.00)

Relaxed: C7O4, C6O2 and CO (carbon monoxide)
Energy released: 4558 kJ/mol, ±2%

Heated to 2200 K, 1.5 ps at each temperature: C6O2, C5O, 3 CO and O